Bond dissociation enthalpies of CC(=O)CC(=O)C(=O)O, calculated (isolated molecules, 298.15 K, some bonds left out, ±0.5 kcal/mol)

| bond | radicals formed | bond dissociation enthalpy (kcal/mol) |
| --- | --- | --- |
| C-C | C[C]=O (acetyl radical) + [CH2]C(=O)C(=O)O | 75.1 |
| C-C | [CH2]C(C)=O + O=[C]C(=O)O | 81.1 |
| C-C | CC(=O)C[C]=O + O=[C]O | 81.5 |
| C-C | [CH3] (methyl radical) + O=[C]CC(=O)C(=O)O | 86.5 |
| C-H | CC(=O)[CH]C(=O)C(=O)O + [H] (hydrogen atom) | 92.0 |
| C-H | [CH2]C(=O)CC(=O)C(=O)O + [H] (hydrogen atom) | 96.8 |
| C-O | CC(=O)CC(=O)[C]=O + [OH] (hydroxyl radical) | 106.5 |